Conformers, calculated (isolated molecules, atoms numbered as in the SMILES, hydrogens last, machine-learned potential, ±0.004 eV)

CCC=C=CS(C)(=O)=O:

conformer,shape,energy above the lowest (eV)
1,C1-C2-C3-C4 -4°; C4-C5-S6-C7 105°,0.000
2,C1-C2-C3-C4 0°; C4-C5-S6-C7 25°,0.050
3,C1-C2-C3-C4 -117°; C4-C5-S6-C7 -47°,0.085
4,C1-C2-C3-C4 -117°; C4-C5-S6-C7 45°,0.087

19
CCC=C=CS(C)(=O)=O conformer 1, 0.000 eV
C 0.5848 0.2909 2.5936
C 1.2988 1.3899 1.8260
C 1.3336 1.1650 0.3381
C 0.8691 0.0948 -0.2462
C 0.3264 -0.9594 -0.7949
S -1.4059 -0.9730 -1.1276
C -1.4958 -0.7375 -2.8758
O -1.8718 -2.2977 -0.8406
O -2.0054 0.1645 -0.4988
H -0.4435 0.1882 2.2493
H 1.0809 -0.6690 2.4553
H 0.5715 0.5156 3.6580
H 2.3258 1.5036 2.1798
H 0.8098 2.3505 2.0002
H 1.7597 1.9427 -0.2860
H 0.8493 -1.8818 -1.0084
H -2.5516 -0.7939 -3.1320
H -0.9444 -1.5332 -3.3689
H -1.0915 0.2400 -3.1211

19
CCC=C=CS(C)(=O)=O conformer 2, 0.050 eV
C 0.5736 -1.5451 -1.8219
C -0.8509 -1.0314 -1.9431
C -1.4240 -0.5203 -0.6475
C -0.7684 -0.5119 0.4836
C -0.0779 -0.4703 1.5896
S 0.9505 0.9004 2.0157
C 0.2487 2.2634 1.1430
O 2.2627 0.6662 1.4895
O 0.7782 1.1230 3.4206
H 0.6275 -2.3800 -1.1247
H 0.9412 -1.8843 -2.7880
H 1.2427 -0.7678 -1.4541
H -0.9033 -0.2232 -2.6765
H -1.5090 -1.8184 -2.3176
H -2.4406 -0.1423 -0.6553
H -0.0489 -1.2640 2.3252
H 0.8788 3.1116 1.4005
H 0.2881 2.0714 0.0753
H -0.7689 2.4229 1.4857

19
CCC=C=CS(C)(=O)=O conformer 3, 0.085 eV
C -0.7992 1.8094 -1.8756
C -1.5492 0.5777 -1.3772
C -1.5331 0.4944 0.1242
C -0.9796 -0.4752 0.8019
C -0.3668 -1.4238 1.4569
S 1.3370 -1.2687 1.9123
C 2.1188 -0.7069 0.4317
O 1.7971 -2.5959 2.1942
O 1.4746 -0.2347 2.8926
H 0.2487 1.7710 -1.5807
H -1.2286 2.7215 -1.4627
H -0.8449 1.8756 -2.9611
H -2.5868 0.6216 -1.7128
H -1.1138 -0.3291 -1.7950
H -1.9951 1.3039 0.6806
H -0.8269 -2.3462 1.7844
H 3.1683 -0.5807 0.6876
H 1.9974 -1.4583 -0.3424
H 1.6821 0.2445 0.1411

19
CCC=C=CS(C)(=O)=O conformer 4, 0.087 eV
C -0.0536 2.3753 -2.2508
C 0.1719 1.7400 -0.8821
C 0.7524 0.3582 -1.0036
C 0.1527 -0.7308 -0.6026
C -0.4383 -1.7996 -0.1410
S -0.1323 -2.3895 1.4997
C -0.1857 -0.9296 2.4913
O -1.2532 -3.2134 1.8427
O 1.1969 -2.9163 1.5731
H -0.7720 1.7971 -2.8293
H -0.4338 3.3899 -2.1467
H 0.8765 2.4197 -2.8169
H 0.8619 2.3570 -0.3028
H -0.7644 1.6917 -0.3274
H 1.7211 0.2573 -1.4826
H -1.1288 -2.4135 -0.7033
H 0.0290 -1.2607 3.5049
H -1.1786 -0.4949 2.4296
H 0.5783 -0.2378 2.1478

CCCC=C=CC(=O)O:

conformer,shape,energy above the lowest (eV)
1,C1-C2-C3-C4 -66°; C2-C3-C4-C5 117°; C5-C6-C7-O8 -180°; C6-C7-O9-H19 180°,0.000
2,C1-C2-C3-C4 62°; C2-C3-C4-C5 110°; C5-C6-C7-O8 -178°; C6-C7-O9-H19 -179°,0.014
3,C1-C2-C3-C4 -61°; C2-C3-C4-C5 -107°; C5-C6-C7-O8 -1°; C6-C7-O9-H19 -180°,0.027
4,C1-C2-C3-C4 62°; C2-C3-C4-C5 -123°; C5-C6-C7-O8 178°; C6-C7-O9-H19 -1°,0.094
5,C1-C2-C3-C4 -178°; C2-C3-C4-C5 -120°; C5-C6-C7-O8 -179°; C6-C7-O9-H19 0°,0.103

19
CCCC=C=CC(=O)O conformer 1, 0.000 eV
C 0.1633 -2.6601 0.0500
C -0.1949 -2.0447 -1.2942
C 0.0711 -0.5400 -1.3460
C -0.8301 0.2311 -0.4202
C -0.4115 0.9285 0.5984
C 0.0301 1.6241 1.6209
C 0.4048 3.0472 1.5324
O 0.8135 3.6912 2.4660
O 0.2504 3.5696 0.2992
H -0.0311 -3.7311 0.0576
H -0.4118 -2.2069 0.8565
H 1.2202 -2.5092 0.2726
H 0.3838 -2.5248 -2.0848
H -1.2471 -2.2315 -1.5214
H -0.0887 -0.1759 -2.3627
H 1.1108 -0.3368 -1.0874
H -1.8983 0.1957 -0.6106
H 0.1427 1.1813 2.6004
H 0.5227 4.4922 0.3733

19
CCCC=C=CC(=O)O conformer 2, 0.014 eV
C 0.6468 2.6978 0.2842
C -0.6062 1.8855 -0.0097
C -0.4312 0.8951 -1.1623
C 0.6183 -0.1453 -0.8745
C 0.3475 -1.4018 -0.6568
C 0.0602 -2.6632 -0.4315
C -0.2415 -3.1900 0.9120
O -0.4734 -4.3507 1.1410
O -0.2336 -2.2461 1.8752
H 0.9725 3.2451 -0.6012
H 0.4641 3.4221 1.0760
H 1.4695 2.0608 0.6068
H -1.4262 2.5601 -0.2622
H -0.9104 1.3349 0.8821
H -0.1463 1.4402 -2.0656
H -1.3775 0.3962 -1.3676
H 1.6549 0.1674 -0.8161
H 0.0424 -3.3951 -1.2263
H -0.4300 -2.7131 2.6964

19
CCCC=C=CC(=O)O conformer 3, 0.027 eV
C 0.6904 0.5214 -2.7257
C -0.6004 0.2800 -1.9567
C -0.7602 1.1884 -0.7362
C 0.3415 0.9974 0.2724
C 0.1754 0.3924 1.4142
C -0.0049 -0.2439 2.5483
C 0.1561 -1.7110 2.6165
O 0.4269 -2.4466 1.7038
O -0.0469 -2.1549 3.8772
H 0.7734 1.5652 -3.0320
H 1.5640 0.2764 -2.1229
H 0.7298 -0.0932 -3.6233
H -1.4540 0.4460 -2.6164
H -0.6475 -0.7593 -1.6278
H -1.7183 0.9941 -0.2559
H -0.7618 2.2318 -1.0610
H 1.3364 1.3512 0.0262
H -0.2740 0.2765 3.4564
H 0.0742 -3.1117 3.8431

19
CCCC=C=CC(=O)O conformer 4, 0.094 eV
C -1.3326 1.5062 0.6060
C -2.1595 0.3765 0.0098
C -1.3266 -0.6045 -0.8155
C -0.2738 -1.2908 0.0120
C 1.0054 -1.2555 -0.2540
C 2.2890 -1.1411 -0.4994
C 3.1100 -0.0359 0.0671
O 4.2898 0.0572 -0.1270
O 2.4560 0.8733 0.8176
H -0.7584 2.0212 -0.1653
H -0.6336 1.1312 1.3546
H -1.9670 2.2409 1.0980
H -2.9378 0.7889 -0.6334
H -2.6706 -0.1677 0.8072
H -0.8470 -0.0824 -1.6441
H -1.9825 -1.3649 -1.2438
H -0.6038 -1.8493 0.8832
H 2.8230 -1.8449 -1.1216
H 1.5198 0.6413 0.8486

CCCC=C=CC1CCC1:

conformer,shape,energy above the lowest (eV)
1,C1-C2-C3-C4 -71°; C2-C3-C4-C5 -8°; C5-C6-C7-C8 -122°,0.000
2,C1-C2-C3-C4 177°; C2-C3-C4-C5 118°; C5-C6-C7-C8 -109°,0.005
3,C1-C2-C3-C4 -66°; C2-C3-C4-C5 114°; C5-C6-C7-C8 -1°,0.008
4,C1-C2-C3-C4 -61°; C2-C3-C4-C5 -108°; C5-C6-C7-C8 -110°,0.021
5,C1-C2-C3-C4 -66°; C2-C3-C4-C5 114°; C5-C6-C7-C8 -132°,0.057

CCCC=C=CF:

conformer,shape,energy above the lowest (eV)
1,C1-C2-C3-C4 178°; C2-C3-C4-C5 118°,0.000
2,C1-C2-C3-C4 66°; C2-C3-C4-C5 -121°,0.002

16
CCCC=C=CF conformer 1, 0.000 eV
C -0.7165 1.8086 1.7396
C 0.1584 1.2157 0.6456
C -0.5785 0.1475 -0.1589
C 0.2664 -0.3997 -1.2725
C 0.6346 -1.6509 -1.3794
C 1.0318 -2.8906 -1.4488
F 0.3243 -3.8329 -2.1106
H -0.1832 2.5721 2.3036
H -1.0378 1.0376 2.4400
H -1.6108 2.2664 1.3164
H 1.0570 0.7752 1.0811
H 0.4946 2.0055 -0.0301
H -1.4834 0.5876 -0.5868
H -0.8916 -0.6663 0.4952
H 0.6006 0.3057 -2.0279
H 1.9343 -3.2817 -1.0063

16
CCCC=C=CF conformer 2, 0.002 eV
C -0.9530 -0.9767 -1.4252
C 0.1057 -1.6235 -0.5448
C 0.9857 -0.5987 0.1723
C 0.2090 0.2170 1.1665
C 0.0902 1.5198 1.1337
C -0.0545 2.8136 1.0681
F 0.7996 3.6607 1.6840
H -1.5520 -1.7271 -1.9379
H -0.4892 -0.3417 -2.1807
H -1.6250 -0.3523 -0.8376
H 0.7458 -2.2679 -1.1488
H -0.3708 -2.2674 0.1983
H 1.7844 -1.1203 0.7044
H 1.4558 0.0662 -0.5527
H -0.2908 -0.3291 1.9622
H -0.8409 3.3275 0.5382

CCCC=C=C[SiH3]:

conformer,shape,energy above the lowest (eV)
1,C1-C2-C3-C4 -66°; C2-C3-C4-C5 116°,0.000
2,C1-C2-C3-C4 -180°; C2-C3-C4-C5 -1°,0.004
3,C1-C2-C3-C4 -66°; C2-C3-C4-C5 119°,0.010
4,C1-C2-C3-C4 179°; C2-C3-C4-C5 121°,0.011
5,C1-C2-C3-C4 62°; C2-C3-C4-C5 113°,0.027

19
CCCC=C=C[SiH3] conformer 1, 0.000 eV
C -1.9632 -0.4236 -0.6332
C -2.0944 0.9037 0.0986
C -0.7604 1.6411 0.2259
C 0.2145 0.9057 1.1064
C 1.3477 0.4014 0.6904
C 2.4532 -0.1431 0.2434
Si 2.4562 -1.8756 -0.4207
H -2.9235 -0.9316 -0.7065
H -1.5865 -0.2686 -1.6452
H -1.2672 -1.0866 -0.1207
H -2.8010 1.5472 -0.4286
H -2.5081 0.7386 1.0964
H -0.9342 2.6348 0.6440
H -0.3197 1.7782 -0.7629
H -0.0542 0.7724 2.1495
H 3.3680 0.4420 0.2709
H 1.0787 -2.3982 -0.3861
H 2.9585 -1.8937 -1.8094
H 3.3355 -2.7441 0.3877

19
CCCC=C=C[SiH3] conformer 2, 0.004 eV
C 2.8714 -0.4347 0.4479
C 1.4280 -0.0209 0.2041
C 0.6516 0.1254 1.5022
C -0.7897 0.5261 1.3235
C -1.3556 0.7605 0.1669
C -1.9223 0.9397 -1.0012
Si -2.7037 -0.4752 -1.9113
H 3.3884 0.3007 1.0649
H 2.9205 -1.3938 0.9641
H 3.4200 -0.5298 -0.4877
H 0.9300 -0.7572 -0.4303
H 1.3964 0.9242 -0.3417
H 0.6818 -0.8183 2.0550
H 1.1437 0.8634 2.1427
H -1.3961 0.6298 2.2164
H -1.9196 1.9374 -1.4310
H -2.5263 -1.7057 -1.1202
H -2.0749 -0.6435 -3.2373
H -4.1436 -0.2281 -2.1272

19
CCCC=C=C[SiH3] conformer 3, 0.010 eV
C -1.6431 2.0187 0.7761
C -0.6823 2.3477 -0.3564
C -0.0424 1.1022 -0.9705
C 0.8593 0.3835 -0.0030
C 0.6738 -0.8450 0.4071
C 0.5072 -2.0946 0.7657
Si 1.2849 -3.4785 -0.1949
H -2.4610 1.3925 0.4178
H -1.1366 1.4759 1.5732
H -2.0746 2.9227 1.2030
H 0.1064 3.0109 0.0071
H -1.2099 2.8928 -1.1412
H -0.8195 0.4180 -1.3147
H 0.5440 1.3922 -1.8453
H 1.7083 0.9328 0.3920
H -0.0969 -2.3044 1.6441
H 2.1828 -4.2675 0.6725
H 2.0518 -2.9085 -1.3164
H 0.2476 -4.3917 -0.7163

19
CCCC=C=C[SiH3] conformer 4, 0.011 eV
C -2.3353 1.6574 -1.8088
C -1.0213 0.8908 -1.7888
C -0.8605 0.0670 -0.5147
C 0.4263 -0.7127 -0.4928
C 1.3434 -0.5813 0.4313
C 2.2205 -0.4778 1.3996
Si 2.1149 -1.5690 2.8965
H -2.4408 2.2451 -2.7193
H -2.3978 2.3397 -0.9607
H -3.1843 0.9761 -1.7489
H -0.9651 0.2264 -2.6543
H -0.1815 1.5827 -1.8734
H -0.9005 0.7214 0.3571
H -1.7021 -0.6266 -0.4317
H 0.6099 -1.4073 -1.3060
H 3.0120 0.2605 1.3056
H 1.9137 -0.7602 4.1161
H 3.3661 -2.3356 3.0676
H 0.9823 -2.4965 2.7257

CN(C)C=C=CCC1CCC1:

conformer,shape,energy above the lowest (eV)
1,C1-N2-C4-C5 139°; C5-C6-C7-C8 112°; C6-C7-C8-C9 -70°,0.000
2,C1-N2-C4-C5 -7°; C5-C6-C7-C8 -115°; C6-C7-C8-C9 67°,0.017
3,C1-N2-C4-C5 8°; C5-C6-C7-C8 113°; C6-C7-C8-C9 66°,0.020
4,C1-N2-C4-C5 8°; C5-C6-C7-C8 -121°; C6-C7-C8-C9 -172°,0.025
5,C1-N2-C4-C5 -139°; C5-C6-C7-C8 114°; C6-C7-C8-C9 -172°,0.040